**Computed acidities (gas phase, 298.15 K, ±0.019 eV)**

**COOCC(=O)O**

ion formed: atom; deprotonation enthalpy (eV)
COOCC(=O)[O-]: O; 14.686

**COOCC(C)=O**

[CH2-]C(=O)COOC: C; 15.804